Calculated effects of one substituent (isolated molecules, 298.15 K, ±0.5 kcal/mol)

**Bond dissociation enthalpy**

| substituent | molecule | product | bond dissociation enthalpy (kcal/mol) |
| --- | --- | --- | --- |
| methoxy | COc1ccc(CCl)cc1 | COc1[c]cc(CCl)cc1 + [H] | 112.7 |
| aminomethyl | NCc1ccc(CCl)cc1 | NCc1[c]cc(CCl)cc1 + [H] | 112.7 |
| H | ClCc1ccccc1 | ClCc1c[c]ccc1 + [H] | 112.8 |
| cyano | N#Cc1ccc(CCl)cc1 | N#Cc1[c]cc(CCl)cc1 + [H] | 114.7 |
| nitro | O=[N+]([O-])c1ccc(CCl)cc1 | O=[N+]([O-])c1[c]cc(CCl)cc1 + [H] | 115.8 |

**Deprotonation enthalpy**

| substituent | molecule | product | deprotonation enthalpy (kcal/mol) |
| --- | --- | --- | --- |
| formyl | O=Cc1ccc(S)[nH]1 | O=Cc1ccc(S)[n-]1 | 338.3 |
| 4-chlorophenyl | Sc1ccc(-c2ccc(Cl)cc2)[nH]1 | Sc1ccc(-c2ccc(Cl)cc2)[n-]1 | 338.5 |
| phenyl | Sc1ccc(-c2ccccc2)[nH]1 | Sc1ccc(-c2ccccc2)[n-]1 | 342.5 |
| ethynyl | C#Cc1ccc(S)[nH]1 | C#Cc1ccc(S)[n-]1 | 343.4 |
| isopropyl | CC(C)c1ccc(S)[nH]1 | CC(C)c1ccc(S)[n-]1 | 349.5 |

**Proton affinity**

| substituent | molecule | product | proton affinity (kcal/mol) |
| --- | --- | --- | --- |
| bromo | N#Cc1cnc(Br)cn1 | N#Cc1c[nH+]c(Br)cn1 | 193.4 |
| ethyl | CCc1cnc(C#N)cn1 | CCc1cnc(C#N)c[nH+]1 | 203.4 |
| amino | N#Cc1cnc(N)cn1 | N#Cc1c[nH+]c(N)cn1 | 203.5 |
| isopropyl | CC(C)c1cnc(C#N)cn1 | CC(C)c1cnc(C#N)c[nH+]1 | 204.6 |
| tert-butyl | CC(C)(C)c1cnc(C#N)cn1 | CC(C)(C)c1cnc(C#N)c[nH+]1 | 206.9 |